Bond dissociation enthalpy by substituent (computed, isolated molecules, 298.15 K, from a machine-learned potential, ±2 kJ/mol):

| substituent | molecule | product | bond dissociation enthalpy (kJ/mol) |
| --- | --- | --- | --- |
| dimethylamino | CC(CCN(C)C)N=[N+]=[N-] | CC([CH]CN(C)C)N=[N+]=[N-] + [H] | 415 |
| H | CCC(C)N=[N+]=[N-] | C[CH]C(C)N=[N+]=[N-] + [H] | 416 |
| amino | CC(CCN)N=[N+]=[N-] | CC([CH]CN)N=[N+]=[N-] + [H] | 418 |
| methoxy | COCCC(C)N=[N+]=[N-] | COC[CH]C(C)N=[N+]=[N-] + [H] | 418 |
| cyano | CC(CCC#N)N=[N+]=[N-] | CC([CH]CC#N)N=[N+]=[N-] + [H] | 428 |